Isomers, computed (gas phase, 298.15 K)

**C5H8BrNOS (±0.8 kJ/mol)**

isomer: enthalpy above the lowest of these (kJ/mol)
C[S@@](=O)C[C@H](Br)CC#N: 1.1
C[S@@](=O)C[C@@H](Br)CC#N: 0.0

**C11H21N3O3 (±3 kJ/mol)**

CCO[C@@]1(O[C@@H]2[C@@H]3NCC[C@@H]3C[C@@H]2NN)CO1: 491.0
C1CCN[C@@H](N[C@@H]2O[C@H]3COCN[C@H]3O2)CC1: 342.1
C[C@@]12CCC[C@]1(COC(=O)O)CNC[C@@H]2NN: 267.0
CC(=O)NC[C@@H](C(N)=O)C(=O)NCC(C)(C)C: 0.0

**C10H12N2O3 (±3 kJ/mol)**

CO/C=C(\C)c1cccc([N+](=O)[O-])c1N: 407.8
COC(=O)CN(C=O)Cc1ccncc1: 87.5
CC(=O)Oc1cccc(NCC(N)=O)c1: 14.7
COC(=O)c1cc(CN)cc(C(N)=O)c1: 8.5
CC(=O)Nc1ccc(OC(C)=O)c(N)c1: 0.0